Proton affinities, computed (isolated molecules, 298.15 K, ±2 kJ/mol)

CC(=O)NCC=CO

| ion formed | atom | proton affinity (kJ/mol) |
| --- | --- | --- |
| CC(=[OH+])NCC=CO | O | 894 |

CC(=O)OC=CCBr

| ion formed | atom | proton affinity (kJ/mol) |
| --- | --- | --- |
| CC(=[OH+])OC=CCBr | O | 811 |
| CC(=O)[OH+]C=CCBr | O | 741 |

CC(=O)OC=CCC#N

| ion formed | atom | proton affinity (kJ/mol) |
| --- | --- | --- |
| CC(=[OH+])OC=CCC#N | O | 815 |
| CC(=O)OC=CCC#[NH+] | N | 801 |

CC(=O)OC=CCCN

| ion formed | atom | proton affinity (kJ/mol) |
| --- | --- | --- |
| CC(=O)OC=CCC[NH3+] | N | 965 |
| CC(=O)[OH+]C=CCCN | O | 760 |

CC(=O)OCC=CC=O

| ion formed | atom | proton affinity (kJ/mol) |
| --- | --- | --- |
| CC(=[OH+])OCC=CC=O | O | 832 |
| CC(=O)OCC=CC=[OH+] | O | 826 |

CC(=O)OCC=CCF

| ion formed | atom | proton affinity (kJ/mol) |
| --- | --- | --- |
| CC(=[OH+])OCC=CCF | O | 855 |
| CC(=O)[OH+]CC=CCF | O | 783 |